Conformers (computed, gas phase, atoms numbered as in the SMILES, hydrogens last, machine-learned potential, ±0.004 eV):

**O=C[C@H]1OCOO1**

conformer	shape	relative energy (eV)
1	O1-C2-C3-O4 117°	0.000
2	O1-C2-C3-O4 9°	0.059

**OB(O)[C@H]1OCOO1**

conformer	shape	relative energy (eV)
1	H9-O1-B2-O3 -179°; O1-B2-O3-H10 -1°; O1-B2-C4-O5 -7°; hydrogen bond O1-H···O5 2.21 Å	0.000
2	H9-O1-B2-O3 178°; O1-B2-O3-H10 1°; O1-B2-C4-O5 -89°	0.040
3	H9-O1-B2-O3 -177°; O1-B2-O3-H10 178°; O1-B2-C4-O5 -175°; hydrogen bond O3-H···O5 2.23 Å	0.067
4	H9-O1-B2-O3 -1°; O1-B2-O3-H10 2°; O1-B2-C4-O5 -72°	0.257
5	H9-O1-B2-O3 1°; O1-B2-O3-H10 -3°; O1-B2-C4-O5 -13°	0.333

**O[C@H]1OCOO1**

conformer	shape	relative energy (eV)
1	H7-O1-C2-O3 -51°	0.000
2	H7-O1-C2-O3 -55°	0.072
3	H7-O1-C2-O3 90°	0.173

**S[C@H]1OCOO1**

conformer	shape	relative energy (eV)
1	H7-S1-C2-O3 -54°	0.000
2	H7-S1-C2-O3 -57°	0.007
3	H7-S1-C2-O3 171°	0.008
4	H7-S1-C2-O3 160°	0.033
5	H7-S1-C2-O3 57°	0.053

**[SiH3][C@H]1OCOO1**

conformer	shape	relative energy (eV)
1	differs in other angles	0.000
2	differs in other angles	0.100

**c1cc([C@H]2OCOO2)ccn1**

conformer	shape	relative energy (eV)
1	C2-C3-C4-O5 155°	0.000
2	C2-C3-C4-O5 -156°	0.012